Calculated geometry (isolated molecules, Å, at the energy minimum):

NS(=O)(=O)c1nc([N+](=O)[O-])cs1, C3H3N3O4S2:

15
NS(=O)(=O)c1nc([N+](=O)[O-])cs1 C3H3N3O4S2
H 0.5983 -2.6713 1.0038
O -2.5931 0.7259 1.8214
H 0.4230 -2.9686 -0.6593
S 0.8172 1.2356 -1.4754
C -0.5676 1.9670 -0.8093
N -0.3345 0.0627 0.5057
N -2.2205 1.5196 0.9796
N 1.0293 -2.6703 0.0901
O 2.3908 -1.4356 -1.5483
H -0.9900 2.8846 -1.1785
C 0.6702 -0.0263 -0.3144
O -2.7592 2.5828 0.6992
S 1.8715 -1.3309 -0.2285
C -1.0244 1.1905 0.2146
O 2.6890 -1.0657 0.8996

Rotational constants (GHz): 1.560, 0.462, 0.384

C#Cc1cccc(C(=O)CCN)c1, C11H11NO:

24
C#Cc1cccc(C(=O)CCN)c1 C11H11NO
C 1.1951 -2.9582 -0.6932
C -0.1645 -3.0872 -0.4342
H 0.2478 1.8760 0.8671
C 1.0198 -0.5706 -0.3897
C -0.5839 1.8592 0.1594
H -0.1627 2.0275 -0.8356
N -1.9783 2.8281 1.9128
C 3.1962 -1.5583 -0.9363
C -1.2068 0.4815 0.1729
H -1.0854 3.9155 0.3866
H -1.9889 -2.0458 0.0509
H -2.6033 2.0379 2.0047
C 1.7970 -1.6977 -0.6724
C 4.3767 -1.4410 -1.1578
H 1.7992 -3.8269 -0.9112
C -0.9314 -1.9665 -0.1532
C -0.3415 -0.7009 -0.1297
H 1.4977 0.3977 -0.3752
H -0.6222 -4.0657 -0.4523
H 5.4152 -1.3397 -1.3529
O -2.3893 0.3265 0.4116
C -1.5754 2.9508 0.5145
H -2.4953 3.6477 2.1989
H -2.4159 2.9101 -0.1856

Rotational constants (GHz): 1.539, 0.424, 0.342

CC(=O)CC[C@H](Cl)NC(C)=O, C7H12ClNO2:

23
CC(=O)CC[C@H](Cl)NC(C)=O C7H12ClNO2
H -1.8014 0.1557 1.5600
C -1.5013 -0.2970 -1.0463
H -1.8029 -0.0714 -3.1486
H 3.2879 1.6373 -1.0204
H -1.4212 -1.4298 2.2120
H 0.9832 -1.0981 1.7797
H -0.4241 -1.9239 -0.1987
H 2.7749 2.7751 0.2241
N 0.7660 0.6749 0.8086
H -0.6082 -1.3098 -2.6938
C 0.2867 -0.2655 1.7505
C -1.2860 -1.3045 0.0654
C -1.5686 -0.8591 -2.4403
H -2.3181 -1.6485 -2.4950
C -1.1361 -0.7016 1.4559
O 2.9274 0.0196 0.9694
H -2.1468 -1.9781 0.0392
H 0.1128 1.3494 0.4449
C 2.4552 1.9346 -0.3908
H 1.6153 2.2530 -1.0049
O -1.6233 0.8912 -0.8324
Cl 0.3273 0.4085 3.4412
C 2.1011 0.7880 0.5200

Rotational constants (GHz): 1.100, 0.666, 0.484